Heats of reaction (calculated, isolated molecules, 298.15 K, machine-learned potential, ±0.03 eV):

reaction: type, reaction enthalpy (eV)
BrC1CNCCO1 = C1=COCCN1 + Br: loss of hydrogen bromide, 0.662
BrC1CNCCO1 + Cl = ClC1CNCCO1 + Br: exchange of bromine for chlorine, 0.081
BrC1CNCCO1 + ClCl = ClC1CNCC(Br)O1 + Cl: chlorination of a saturated carbon, -1.198
BrC1CNCCO1 + ClCl = ClC1(Br)CNCCO1 + Cl: chlorination of a saturated carbon, -1.216
BrC1CNCCO1 + N = NC1CNCCO1 + Br: exchange of bromine for amino, 0.039
CCCNC(=O)NCC(C)(C)C + C = CC + CCNC(=O)NCC(C)(C)C: exchange of groups with methane, 0.121
CCCNC(=O)NCC(C)(C)C + O = CC(C)(C)CN + CCCNC(=O)O: hydrolysis of the C(=O)-N bond, 0.172
CCCNC(=O)NCC(C)(C)C + C = CC(C)C + CCCNC(=O)NCC: exchange of groups with methane, 0.237
CCCNC(=O)NCC(C)(C)C + O = CC(C)(C)CNC(=O)O + CCCN: hydrolysis of the C(=O)-N bond, 0.148
CCCNC(=O)NCC(C)(C)C + ClCl = CC(C)(C)CNC(=O)NCCCCl + Cl: chlorination of a saturated carbon, -1.288
CCCNC(=O)NCC(C)(C)C + ClCl = CCCNC(=O)NCC(C)(C)CCl + Cl: chlorination of a saturated carbon, -1.282
NCCNC(=O)C(N)Cl + ClCl = NC(Cl)CNC(=O)C(N)Cl + Cl: chlorination of a saturated carbon, -1.480
NCCNC(=O)C(N)Cl + C = CC(N)Cl + NCCNC=O: exchange of groups with methane, 0.242
NCCNC(=O)C(N)Cl + ClCl = NCC(Cl)NC(=O)C(N)Cl + Cl: chlorination of a saturated carbon, -1.270
NCCNC(=O)C(N)Cl + C = CC(=O)NCCN + NCCl: exchange of groups with methane, 0.162
NCCNC(=O)C(N)Cl + O = NCCNC(=O)C(N)O + Cl: exchange of chlorine for hydroxyl, -0.009
NCCNC(=O)C(N)Cl + O = NC(Cl)C(=O)O + NCCN: hydrolysis of the C(=O)-N bond, 0.444